Bond lengths and angles (computed, isolated molecules, atoms numbered as in the SMILES, hydrogens last):

**NS(=O)(=O)c1cnsc1C(=O)N[C@H]1C[C@H]2CCC[C@]2(C(F)F)CN1**

{"bond": "N1-S2", "length_angstrom": 1.607}
{"bond": "S2=O3", "length_angstrom": 1.422}
{"bond": "S2=O4", "length_angstrom": 1.433}
{"bond": "S2-C5", "length_angstrom": 1.765}
{"bond": "C5:C6", "length_angstrom": 1.419}
{"bond": "C6:N7", "length_angstrom": 1.318}
{"bond": "N7:S8", "length_angstrom": 1.640}
{"bond": "S8:C9", "length_angstrom": 1.698}
{"bond": "C9-C10", "length_angstrom": 1.493}
{"bond": "C10=O11", "length_angstrom": 1.218}
{"bond": "C10-N12", "length_angstrom": 1.357}
{"bond": "N12-C13", "length_angstrom": 1.444}
{"bond": "C13-C14", "length_angstrom": 1.529}
{"bond": "C14-C15", "length_angstrom": 1.518}
{"bond": "C15-C16", "length_angstrom": 1.524}
{"bond": "C16-C17", "length_angstrom": 1.551}
{"bond": "C17-C18", "length_angstrom": 1.552}
{"bond": "C18-C19", "length_angstrom": 1.536}
{"bond": "C19-C20", "length_angstrom": 1.522}
{"bond": "C20-F21", "length_angstrom": 1.362}
{"bond": "C20-F22", "length_angstrom": 1.366}
{"bond": "C19-C23", "length_angstrom": 1.530}
{"bond": "C23-N24", "length_angstrom": 1.471}
{"bond": "C9:C5", "length_angstrom": 1.379}
{"bond": "N24-C13", "length_angstrom": 1.471}
{"bond": "C19-C15", "length_angstrom": 1.537}

{"angle": "N1-S2-O3", "value_degrees": 108.6}
{"angle": "N1-S2-O4", "value_degrees": 105.8}
{"angle": "N1-S2-C5", "value_degrees": 108.0}
{"angle": "O3-S2-O4", "value_degrees": 121.2}
{"angle": "O3-S2-C5", "value_degrees": 105.1}
{"angle": "O4-S2-C5", "value_degrees": 107.5}
{"angle": "S2-C5-C6", "value_degrees": 122.2}
{"angle": "S2-C5-C9", "value_degrees": 127.3}
{"angle": "C6-C5-C9", "value_degrees": 110.5}
{"angle": "C5-C6-N7", "value_degrees": 115.8}
{"angle": "C6-N7-S8", "value_degrees": 109.6}
{"angle": "N7-S8-C9", "value_degrees": 95.8}
{"angle": "S8-C9-C10", "value_degrees": 121.9}
{"angle": "S8-C9-C5", "value_degrees": 108.2}

**NS(=O)(=O)c1cnsc1C(=O)N[C@H]1C[C@H]2CCC[C@@]2(C(F)F)CN1**

{"bond": "N1-S2", "length_angstrom": 1.634}
{"bond": "S2=O3", "length_angstrom": 1.433}
{"bond": "S2=O4", "length_angstrom": 1.424}
{"bond": "S2-C5", "length_angstrom": 1.751}
{"bond": "C5:C6", "length_angstrom": 1.418}
{"bond": "C6:N7", "length_angstrom": 1.318}
{"bond": "N7:S8", "length_angstrom": 1.636}
{"bond": "S8:C9", "length_angstrom": 1.699}
{"bond": "C9-C10", "length_angstrom": 1.494}
{"bond": "C10=O11", "length_angstrom": 1.224}
{"bond": "C10-N12", "length_angstrom": 1.345}
{"bond": "N12-C13", "length_angstrom": 1.447}
{"bond": "C13-C14", "length_angstrom": 1.515}
{"bond": "C14-C15", "length_angstrom": 1.528}
{"bond": "C15-C16", "length_angstrom": 1.531}
{"bond": "C16-C17", "length_angstrom": 1.545}
{"bond": "C17-C18", "length_angstrom": 1.546}
{"bond": "C18-C19", "length_angstrom": 1.538}
{"bond": "C19-C20", "length_angstrom": 1.518}
{"bond": "C20-F21", "length_angstrom": 1.363}
{"bond": "C20-F22", "length_angstrom": 1.363}
{"bond": "C19-C23", "length_angstrom": 1.527}
{"bond": "C23-N24", "length_angstrom": 1.460}
{"bond": "C9:C5", "length_angstrom": 1.383}
{"bond": "N24-C13", "length_angstrom": 1.455}
{"bond": "C19-C15", "length_angstrom": 1.542}

{"angle": "N1-S2-O3", "value_degrees": 105.9}
{"angle": "N1-S2-O4", "value_degrees": 109.7}
{"angle": "N1-S2-C5", "value_degrees": 103.7}
{"angle": "O3-S2-O4", "value_degrees": 121.1}
{"angle": "O3-S2-C5", "value_degrees": 109.0}
{"angle": "O4-S2-C5", "value_degrees": 106.1}
{"angle": "S2-C5-C6", "value_degrees": 120.4}
{"angle": "S2-C5-C9", "value_degrees": 128.9}
{"angle": "C6-C5-C9", "value_degrees": 110.7}
{"angle": "C5-C6-N7", "value_degrees": 115.7}
{"angle": "C6-N7-S8", "value_degrees": 109.6}
{"angle": "N7-S8-C9", "value_degrees": 96.1}
{"angle": "S8-C9-C10", "value_degrees": 116.0}
{"angle": "S8-C9-C5", "value_degrees": 107.8}

**NS(=O)(=O)c1coc(Br)c1**

{"bond": "N1-S2", "length_angstrom": 1.640}
{"bond": "S2=O3", "length_angstrom": 1.426}
{"bond": "S2=O4", "length_angstrom": 1.425}
{"bond": "S2-C5", "length_angstrom": 1.736}
{"bond": "C5:C6", "length_angstrom": 1.355}
{"bond": "C6:O7", "length_angstrom": 1.356}
{"bond": "O7:C8", "length_angstrom": 1.359}
{"bond": "C8-Br9", "length_angstrom": 1.848}
{"bond": "C8:C10", "length_angstrom": 1.352}
{"bond": "C10:C5", "length_angstrom": 1.434}

{"angle": "N1-S2-O3", "value_degrees": 109.5}
{"angle": "N1-S2-O4", "value_degrees": 105.9}
{"angle": "N1-S2-C5", "value_degrees": 103.0}
{"angle": "O3-S2-O4", "value_degrees": 122.2}
{"angle": "O3-S2-C5", "value_degrees": 106.2}
{"angle": "O4-S2-C5", "value_degrees": 108.4}
{"angle": "S2-C5-C6", "value_degrees": 124.2}
{"angle": "S2-C5-C10", "value_degrees": 128.4}
{"angle": "C6-C5-C10", "value_degrees": 107.3}
{"angle": "C5-C6-O7", "value_degrees": 110.0}
{"angle": "C6-O7-C8", "value_degrees": 106.4}
{"angle": "O7-C8-Br9", "value_degrees": 116.4}
{"angle": "O7-C8-C10", "value_degrees": 111.9}
{"angle": "Br9-C8-C10", "value_degrees": 131.7}